**Isomers (computed, gas phase, 298.15 K)**

C6H12N2O (±0.19 kcal/mol):

isomer                          relative enthalpy (kcal/mol)
CN(C)[C@@H]1N[C@H]1[C@H]1CO1    0.0
CN(C)[C@@H]1N[C@@H]1[C@H]1CO1   0.2
CN(C)[C@@H]1N[C@H]1[C@@H]1CO1   0.3
CN(C)[C@@H]1N[C@@H]1[C@@H]1CO1  1.0

C14H21BN4O2 (±0.3 kcal/mol):

isomer                                         relative enthalpy (kcal/mol)
CNc1cc(B(O)O)c(/N=C/[C@@]23CCC[C@@H]2CCN3)cn1  0.0
CNc1cc(B(O)O)c(/N=C\[C@@]23CCC[C@@H]2CCN3)cn1  6.9
CNc1cc(B(O)O)c(/N=C/[C@@]23CCC[C@H]2CCN3)cn1   12.2

C10H10ClNO2 (±0.2 kcal/mol):

isomer                                    relative enthalpy (kcal/mol)
O=[N+]([O-])[C@@H]1CC[C@H]1c1ccc(Cl)cc1   0.0
O=[N+]([O-])[C@@H]1CC[C@@H]1c1ccc(Cl)cc1  1.5

C6H6F3N3O (±0.6 kcal/mol):

isomer                       relative enthalpy (kcal/mol)
CC(=O)Nc1c[nH]c(C(F)(F)F)n1  0.0
CCOc1cnc(C(F)(F)F)nn1        48.4
ON(Cc1cnccn1)C(F)(F)F        57.9